## Conformers, computed (isolated molecules, atoms numbered as in the SMILES, hydrogens last, from a machine-learned potential, ±0.1 kcal/mol)

### CO[C@]1(O)CCC(C)(C)[C@@H]1COC=O

conformer,shape,energy above the lowest (kcal/mol)
1,C1-O2-C3-O4 58°; O2-C3-O4-H18 62°; C7-C10-C11-O12 169°; C10-C11-O12-C13 -89°; C11-O12-C13-O14 0°,0.00
2,C1-O2-C3-O4 66°; O2-C3-O4-H18 54°; C7-C10-C11-O12 68°; C10-C11-O12-C13 175°; C11-O12-C13-O14 0°,0.97
3,C1-O2-C3-O4 60°; O2-C3-O4-H18 62°; C7-C10-C11-O12 68°; C10-C11-O12-C13 178°; C11-O12-C13-O14 0°,1.37
4,C1-O2-C3-O4 56°; O2-C3-O4-H18 67°; C7-C10-C11-O12 178°; C10-C11-O12-C13 118°; C11-O12-C13-O14 -171°,1.84
5,C1-O2-C3-O4 59°; O2-C3-O4-H18 -81°; C7-C10-C11-O12 67°; C10-C11-O12-C13 178°; C11-O12-C13-O14 0°,3.07

### CO[C@]1(O)CC[C@]1(Br)S(N)(=O)=O

conformer,shape,energy above the lowest (kcal/mol)
1,C1-O2-C3-O4 71°; O2-C3-O4-H16 69°; C6-C7-S9-N10 -165°; C7-S9-N10-H21 56°; hydrogen bond N10-H···O2 2.17 Å,0.00
2,C1-O2-C3-O4 69°; O2-C3-O4-H16 70°; C6-C7-S9-N10 -166°; C7-S9-N10-H21 88°,2.18
3,C1-O2-C3-O4 -45°; O2-C3-O4-H16 94°; C6-C7-S9-N10 -52°; C7-S9-N10-H21 141°,3.48
4,C1-O2-C3-O4 69°; O2-C3-O4-H16 63°; C6-C7-S9-N10 68°; C7-S9-N10-H21 104°,3.82
5,C1-O2-C3-O4 -50°; O2-C3-O4-H16 85°; C6-C7-S9-N10 74°; C7-S9-N10-H21 -69°,4.02

### CO[C@]1(O)CC[C@@]1(Br)S(N)(=O)=O

conformer,shape,energy above the lowest (kcal/mol)
1,C1-O2-C3-O4 60°; O2-C3-O4-H16 -170°; C6-C7-S9-N10 172°; C7-S9-N10-H21 71°; hydrogen bond O4-H···O12 2.08 Å,0.00
2,C1-O2-C3-O4 -41°; O2-C3-O4-H16 -168°; C6-C7-S9-N10 172°; C7-S9-N10-H21 71°; hydrogen bond O4-H···O12 2.03 Å,0.51
3,C1-O2-C3-O4 64°; O2-C3-O4-H16 160°; C6-C7-S9-N10 160°; C7-S9-N10-H21 -58°; hydrogen bond O4-H···O12 1.92 Å,2.44
4,C1-O2-C3-O4 58°; O2-C3-O4-H16 76°; C6-C7-S9-N10 -80°; C7-S9-N10-H21 73°,2.47
5,C1-O2-C3-O4 -45°; O2-C3-O4-H16 84°; C6-C7-S9-N10 44°; C7-S9-N10-H21 -138°; hydrogen bond O4-H···O11 2.10 Å,3.13